Reaction energies, computed (gas phase, 298.15 K, ±0.5 to 1.1 kcal/mol)

reaction: ΔH (kcal/mol)
- CCOC(=O)C(O)SC + O (water) -> CCO (ethanol) + CSC(O)C(=O)O: 5.7
- CCOC(=O)C(O)SC + ClCl (chlorine) -> CSC(O)C(=O)OC(C)Cl + Cl (hydrogen chloride): -27.9
- CCOC(=O)C(O)SC + C (methane) -> CC (ethane) + COC(=O)C(O)SC: 5.9
- CCOC(=O)C(O)SC + OO (hydrogen peroxide) -> CCOC(=O)C(O)S(C)=O + O (water): -50.7
- CC(=O)NC=NC(=O)Cc1cccs1 + C (methane) -> CC(=O)NC=NC=O + CCc1cccs1 (2-ethylthiophene): 8.9
- CC(=O)NC=NC(=O)Cc1cccs1 + O[N+](=O)[O-] (nitric acid) -> CC(=O)NC=NC(=O)Cc1cc([N+](=O)[O-])cs1 + O (water): -29.6
- CC(=O)NC=NC(=O)Cc1cccs1 + O (water) -> CC(=O)O (acetic acid) + NC=NC(=O)Cc1cccs1: -1.6
- CC(=O)NC=NC(=O)Cc1cccs1 + ClCl (chlorine) -> O=C(Cc1cccs1)N=CNC(=O)CCl + Cl (hydrogen chloride): -24.1
- Nc1ccc(CC[N+](=O)[O-])cc1 + C (methane) -> CCc1ccc(N)cc1 + C[N+](=O)[O-] (nitromethane): 5.6
- Nc1ccc(CC[N+](=O)[O-])cc1 + C (methane) -> CC[N+](=O)[O-] + Cc1ccc(N)cc1: 3.6
- Nc1ccc(CC[N+](=O)[O-])cc1 + 3 [H][H] (hydrogen) -> NCCc1ccc(N)cc1 + 2 O (water): -102.5
- Nc1ccc(CC[N+](=O)[O-])cc1 + ClCl (chlorine) -> Nc1ccc(CC(Cl)[N+](=O)[O-])cc1 + Cl (hydrogen chloride): -25.9
- COC(=O)n1c(CC(=O)c2ccccc2)ccc1NN + C (methane) -> CCc1ccc(NN)n1C(=O)OC + O=Cc1ccccc1 (benzaldehyde): 9.9
- COC(=O)n1c(CC(=O)c2ccccc2)ccc1NN + O (water) -> COC(=O)n1c(CC(O)(O)c2ccccc2)ccc1NN: -3.6
- COC(=O)n1c(CC(=O)c2ccccc2)ccc1NN + C (methane) -> COC(=O)n1c(CC=O)ccc1NN + Cc1ccccc1 (toluene): 11.1
- COC(=O)n1c(CC(=O)c2ccccc2)ccc1NN + C#N (hydrogen cyanide) -> COC(=O)n1c(CC(O)(C#N)c2ccccc2)ccc1NN: -9.3
- O=Cc1cc([SiH3])[nH]n1 + ClCl (chlorine) -> O=Cc1n[nH]c([SiH3])c1Cl + Cl (hydrogen chloride): -24.9
- O=Cc1cc([SiH3])[nH]n1 + O (water) -> OC(O)c1cc([SiH3])[nH]n1: -3.7
- O=Cc1cc([SiH3])[nH]n1 + C#N (hydrogen cyanide) -> N#CC(O)c1cc([SiH3])[nH]n1: -9.7
- O=[N+]([O-])c1cnnnc1SC12CCCC1OCC2 + 3 [H][H] (hydrogen) -> Nc1cnnnc1SC12CCCC1OCC2 + 2 O (water): -121.3
- O=[N+]([O-])c1cnnnc1SC12CCCC1OCC2 + ClCl (chlorine) -> O=[N+]([O-])c1cnnnc1SC12CCOC1CCC2Cl + Cl (hydrogen chloride): -30.0
- O=[N+]([O-])c1cnnnc1SC12CCCC1OCC2 + ClCl (chlorine) -> O=[N+]([O-])c1c(Cl)nnnc1SC12CCCC1OCC2 + Cl (hydrogen chloride): -24.0
- O=[N+]([O-])c1cnnnc1SC12CCCC1OCC2 + OO (hydrogen peroxide) -> O=[N+]([O-])c1cnnnc1S(=O)C12CCCC1OCC2 + O (water): -41.2
- CSCNCC(=O)O + C (methane) -> CC(=O)O (acetic acid) + CNCSC: 4.3
- CSCNCC(=O)O + ClCl (chlorine) -> O=C(O)CNCSCCl + Cl (hydrogen chloride): -24.2
- CSCNCC(=O)O + CN (methylamine) -> CNC(=O)CNCSC + O (water): -6.6
- CSCNCC(=O)O + OO (hydrogen peroxide) -> CS(=O)CNCC(=O)O + O (water): -49.8
- CC(O)C(O)C(N)=O -> CC(O)C(=O)C(N)=O + [H][H] (hydrogen): 20.0
- CC(O)C(O)C(N)=O + ClCl (chlorine) -> CC(O)(Cl)C(O)C(N)=O + Cl (hydrogen chloride): -36.8
- CC(O)C(O)C(N)=O + O (water) -> CC(O)C(O)C(=O)O + N (ammonia): 3.3
- CC(O)C(O)C(N)=O -> CC(=O)C(O)C(N)=O + [H][H] (hydrogen): 14.2
- NC(=O)CC=Cc1cccc(Cl)c1 + O[N+](=O)[O-] (nitric acid) -> NC(=O)CC=Cc1cccc(Cl)c1[N+](=O)[O-] + O (water): -23.4
- NC(=O)CC=Cc1cccc(Cl)c1 + Cl (hydrogen chloride) -> NC(=O)CC(Cl)Cc1cccc(Cl)c1: -14.0
- NC(=O)CC=Cc1cccc(Cl)c1 + ClCl (chlorine) -> NC(=O)C(Cl)C=Cc1cccc(Cl)c1 + Cl (hydrogen chloride): -27.5
- NC(=O)CC=Cc1cccc(Cl)c1 + O (water) -> NC(=O)CC(O)Cc1cccc(Cl)c1: -12.2
- CC1CCSC1 + OO (hydrogen peroxide) -> CC1CCS(=O)C1 + O (water): -51.3
- CC1CCSC1 + ClCl (chlorine) -> ClCC1CCSC1 + Cl (hydrogen chloride): -28.4
- CC1CCSC1 + ClCl (chlorine) -> CC1CSCC1Cl + Cl (hydrogen chloride): -30.9
- CC(C)(N)C1CCCN1 + C (methane) -> CC (ethane) + CC(N)C1CCCN1: 5.6
- CC(C)(N)C1CCCN1 + ClCl (chlorine) -> CC(C)(N)C1CC(Cl)CN1 + Cl (hydrogen chloride): -33.3
- CC(C)(N)C1CCCN1 + ClCl (chlorine) -> CC(N)(CCl)C1CCCN1 + Cl (hydrogen chloride): -29.0
- CC(C)(N)C1CCCN1 + C (methane) -> CC(C)N + CC1CCCN1: 6.6